# Conformers (calculated, isolated molecules, atoms numbered as in the SMILES, hydrogens last, from a machine-learned potential, ±0.004 eV)

## COC(=O)CNS(=O)(=O)CC(F)(F)F

conformer: shape | ΔE (eV)
1: C1-O2-C3-O4 1°; O2-C3-C5-N6 -172°; C3-C5-N6-S7 -86°; C5-N6-S7-O8 -25°; N6-S7-C10-C11 71° | 0.000
2: C1-O2-C3-O4 -2°; O2-C3-C5-N6 -178°; C3-C5-N6-S7 94°; C5-N6-S7-O8 177°; N6-S7-C10-C11 93° | 0.000
3: C1-O2-C3-O4 1°; O2-C3-C5-N6 180°; C3-C5-N6-S7 -132°; C5-N6-S7-O8 10°; N6-S7-C10-C11 71° | 0.028
4: C1-O2-C3-O4 1°; O2-C3-C5-N6 -170°; C3-C5-N6-S7 -167°; C5-N6-S7-O8 -172°; N6-S7-C10-C11 70° | 0.066
5: C1-O2-C3-O4 0°; O2-C3-C5-N6 -179°; C3-C5-N6-S7 -96°; C5-N6-S7-O8 -173°; N6-S7-C10-C11 176° | 0.081

## CC(=O)Nc1cccc(C(N)=O)c1

1: C1-C2-N4-C5 175°; C2-N4-C5-C6 -168°; C8-C9-C10-N11 165°; C9-C10-N11-H21 -16° | 0.000
2: C1-C2-N4-C5 -178°; C2-N4-C5-C6 -3°; C8-C9-C10-N11 18°; C9-C10-N11-H21 172° | 0.005
3: C1-C2-N4-C5 -178°; C2-N4-C5-C6 -4°; C8-C9-C10-N11 157°; C9-C10-N11-H21 -25° | 0.061
4: C1-C2-N4-C5 176°; C2-N4-C5-C6 -171°; C8-C9-C10-N11 25°; C9-C10-N11-H21 23° | 0.089
5: C1-C2-N4-C5 2°; C2-N4-C5-C6 139°; C8-C9-C10-N11 18°; C9-C10-N11-H21 173° | 0.132